## Conformers, calculated (isolated molecules, atoms numbered as in the SMILES, hydrogens last, from a machine-learned potential, ±0.1 kcal/mol)

### NCNC(=O)Oc1ccnnn1

{"conformer": "1", "shape": "H13-N1-C2-N3 -62°; N1-C2-N3-C4 67°; C2-N3-C4-O5 6°; N3-C4-O6-C7 -178°; C4-O6-C7-C8 35°", "delta_e_kcal_per_mol": 0.00}
{"conformer": "2", "shape": "H13-N1-C2-N3 63°; N1-C2-N3-C4 -70°; C2-N3-C4-O5 0°; N3-C4-O6-C7 -178°; C4-O6-C7-C8 33°", "delta_e_kcal_per_mol": 0.28}
{"conformer": "3", "shape": "H13-N1-C2-N3 -65°; N1-C2-N3-C4 68°; C2-N3-C4-O5 -172°; N3-C4-O6-C7 -179°; C4-O6-C7-C8 -40°", "delta_e_kcal_per_mol": 1.23}
{"conformer": "4", "shape": "H13-N1-C2-N3 -162°; N1-C2-N3-C4 -78°; C2-N3-C4-O5 -9°; N3-C4-O6-C7 -179°; C4-O6-C7-C8 36°", "delta_e_kcal_per_mol": 1.63}
{"conformer": "5", "shape": "H13-N1-C2-N3 -161°; N1-C2-N3-C4 -146°; C2-N3-C4-O5 2°; N3-C4-O6-C7 -178°; C4-O6-C7-C8 33°", "delta_e_kcal_per_mol": 1.94}

### NCNC(=O)c1nc(C(=O)NCCl)[nH]c1CCOC(F)(F)F

{"conformer": "1", "shape": "H23-N1-C2-N3 -62°; N1-C2-N3-C4 69°; C2-N3-C4-O5 1°; N3-C4-C6-N7 0°; N7-C8-C9-O10 -178°", "delta_e_kcal_per_mol": 0.00}
{"conformer": "2", "shape": "H23-N1-C2-N3 76°; N1-C2-N3-C4 -117°; C2-N3-C4-O5 -7°; N3-C4-C6-N7 -7°; N7-C8-C9-O10 178°", "delta_e_kcal_per_mol": 1.76}
{"conformer": "3", "shape": "H23-N1-C2-N3 170°; N1-C2-N3-C4 76°; C2-N3-C4-O5 7°; N3-C4-C6-N7 7°; N7-C8-C9-O10 -177°", "delta_e_kcal_per_mol": 2.07}
{"conformer": "4", "shape": "H23-N1-C2-N3 76°; N1-C2-N3-C4 -123°; C2-N3-C4-O5 -4°; N3-C4-C6-N7 0°; N7-C8-C9-O10 -179°", "delta_e_kcal_per_mol": 3.43}
{"conformer": "5", "shape": "H23-N1-C2-N3 -168°; N1-C2-N3-C4 -75°; C2-N3-C4-O5 -7°; N3-C4-C6-N7 -6°; N7-C8-C9-O10 -179°", "delta_e_kcal_per_mol": 3.76}

### NCNC(=O)c1nnno1

{"conformer": "1", "shape": "H11-N1-C2-N3 58°; N1-C2-N3-C4 69°; C2-N3-C4-O5 2°; N3-C4-C6-N7 3°", "delta_e_kcal_per_mol": 0.00}
{"conformer": "2", "shape": "H11-N1-C2-N3 -161°; N1-C2-N3-C4 -126°; C2-N3-C4-O5 -4°; N3-C4-C6-N7 1°", "delta_e_kcal_per_mol": 1.75}
{"conformer": "3", "shape": "H11-N1-C2-N3 -63°; N1-C2-N3-C4 69°; C2-N3-C4-O5 2°; N3-C4-C6-N7 -178°", "delta_e_kcal_per_mol": 2.89}
{"conformer": "4", "shape": "H11-N1-C2-N3 65°; N1-C2-N3-C4 -86°; C2-N3-C4-O5 -180°; N3-C4-C6-N7 38°", "delta_e_kcal_per_mol": 4.21}
{"conformer": "5", "shape": "H11-N1-C2-N3 -86°; N1-C2-N3-C4 152°; C2-N3-C4-O5 1°; N3-C4-C6-N7 -179°", "delta_e_kcal_per_mol": 4.53}

### NCNC(=O)c1nnon1

{"conformer": "1", "shape": "H11-N1-C2-N3 -62°; N1-C2-N3-C4 68°; C2-N3-C4-O5 1°; N3-C4-C6-N7 2°", "delta_e_kcal_per_mol": 0.00}
{"conformer": "2", "shape": "H11-N1-C2-N3 163°; N1-C2-N3-C4 126°; C2-N3-C4-O5 4°; N3-C4-C6-N7 0°", "delta_e_kcal_per_mol": 1.74}
{"conformer": "3", "shape": "H11-N1-C2-N3 -64°; N1-C2-N3-C4 89°; C2-N3-C4-O5 178°; N3-C4-C6-N7 147°", "delta_e_kcal_per_mol": 4.32}
{"conformer": "4", "shape": "H11-N1-C2-N3 -81°; N1-C2-N3-C4 93°; C2-N3-C4-O5 -178°; N3-C4-C6-N7 143°", "delta_e_kcal_per_mol": 5.35}
{"conformer": "5", "shape": "H11-N1-C2-N3 75°; N1-C2-N3-C4 55°; C2-N3-C4-O5 -164°; N3-C4-C6-N7 -144°", "delta_e_kcal_per_mol": 6.09}

### NCN[C@@]1(C(=O)CNC(=O)Nc2ccccc2)CSC[C@H]1C(N)=O

{"conformer": "1", "shape": "H25-N1-C2-N3 -92°; N1-C2-N3-C4 -52°; C2-N3-C4-C5 83°; N3-C4-C5-O6 -153°; C4-C5-C7-N8 176°; hydrogen bond N23-H···O6 2.04 Å", "delta_e_kcal_per_mol": 0.00}
{"conformer": "2", "shape": "H25-N1-C2-N3 -164°; N1-C2-N3-C4 68°; C2-N3-C4-C5 -68°; N3-C4-C5-O6 136°; C4-C5-C7-N8 160°; hydrogen bond N1-H···O10 2.24 Å; hydrogen bond N3-H···O24 2.03 Å", "delta_e_kcal_per_mol": 1.83}
{"conformer": "3", "shape": "H25-N1-C2-N3 49°; N1-C2-N3-C4 174°; C2-N3-C4-C5 -69°; N3-C4-C5-O6 -61°; C4-C5-C7-N8 -169°; hydrogen bond N23-H···N3 1.95 Å", "delta_e_kcal_per_mol": 2.58}
{"conformer": "4", "shape": "H25-N1-C2-N3 -71°; N1-C2-N3-C4 169°; C2-N3-C4-C5 55°; N3-C4-C5-O6 -94°; C4-C5-C7-N8 -168°", "delta_e_kcal_per_mol": 2.90}
{"conformer": "5", "shape": "H25-N1-C2-N3 67°; N1-C2-N3-C4 174°; C2-N3-C4-C5 -58°; N3-C4-C5-O6 137°; C4-C5-C7-N8 -171°", "delta_e_kcal_per_mol": 5.15}

### NCN[C@@H]1Cc2cncnc2C[C@@H]1[C@H](N)Sc1nnccc1NN

{"conformer": "1", "shape": "H25-N1-C2-N3 59°; N1-C2-N3-C4 -80°; C2-N3-C4-C5 -98°; C12-C13-C14-N15 178°; C13-C14-N15-H39 174°; hydrogen bond N15-H···N18 2.22 Å", "delta_e_kcal_per_mol": 0.00}
{"conformer": "2", "shape": "H25-N1-C2-N3 -69°; N1-C2-N3-C4 -169°; C2-N3-C4-C5 -51°; C12-C13-C14-N15 160°; C13-C14-N15-H39 -66°; hydrogen bond N3-H···N15 2.21 Å", "delta_e_kcal_per_mol": 1.52}
{"conformer": "3", "shape": "H25-N1-C2-N3 -56°; N1-C2-N3-C4 -179°; C2-N3-C4-C5 -87°; C12-C13-C14-N15 145°; C13-C14-N15-H39 -63°; hydrogen bond N3-H···N18 2.14 Å", "delta_e_kcal_per_mol": 2.39}
{"conformer": "4", "shape": "H25-N1-C2-N3 84°; N1-C2-N3-C4 52°; C2-N3-C4-C5 -168°; C12-C13-C14-N15 171°; C13-C14-N15-H39 171°; hydrogen bond N15-H···N3 2.07 Å", "delta_e_kcal_per_mol": 4.88}
{"conformer": "5", "shape": "H25-N1-C2-N3 56°; N1-C2-N3-C4 91°; C2-N3-C4-C5 -60°; C12-C13-C14-N15 -54°; C13-C14-N15-H39 61°; hydrogen bond N3-H···N18 2.23 Å; hydrogen bond N15-H···N18 2.19 Å", "delta_e_kcal_per_mol": 6.74}